Electron affinities of radicals, calculated (gas phase, 298.15 K, machine-learned potential, ±1.8 kJ/mol)

| radical | anion | electron affinity (kJ/mol) |
| --- | --- | --- |
| CC([O])(C#N)CO | CC([O-])(C#N)CO | 323 |
| CC(O)(C#N)C[O] | CC(O)(C#N)C[O-] | 301 |